# Computed conformers (isolated molecules, atoms numbered as in the SMILES, hydrogens last, machine-learned potential, ±0.4 kJ/mol)

## C=C=CCCO

conformer	shape	energy above the lowest (kJ/mol)
1	C2-C3-C4-C5 120°; C3-C4-C5-O6 62°; C4-C5-O6-H14 -174°	0.00
2	C2-C3-C4-C5 0°; C3-C4-C5-O6 180°; C4-C5-O6-H14 -180°	1.00
3	C2-C3-C4-C5 112°; C3-C4-C5-O6 174°; C4-C5-O6-H14 64°	1.21
4	C2-C3-C4-C5 -126°; C3-C4-C5-O6 -61°; C4-C5-O6-H14 -67°	1.38
5	C2-C3-C4-C5 -119°; C3-C4-C5-O6 59°; C4-C5-O6-H14 51°	3.08

## C(=C/[C@H]1OCO[C@H]2CCCCC[C@H]12)/c1ccc2c(n1)CCOCC2

conformer	shape	energy above the lowest (kJ/mol)
1	C1-C2-C3-O4 130°; C2-C1-C14-C15 -53°; C2 on C3 equatorial; C8 on C7 equatorial; C12 on C13 equatorial	0.00
2	C1-C2-C3-O4 142°; C2-C1-C14-C15 -58°; C2 on C3 equatorial; C8 on C7 equatorial; C12 on C13 equatorial	0.03
3	C1-C2-C3-O4 137°; C2-C1-C14-C15 -166°; C2 on C3 equatorial; C8 on C7 equatorial; C12 on C13 equatorial	3.83
4	C1-C2-C3-O4 -28°; C2-C1-C14-C15 -34°; C2 on C3 equatorial; C8 on C7 equatorial; C12 on C13 equatorial	11.97
5	C1-C2-C3-O4 137°; C2-C1-C14-C15 -54°; C2 on C3 equatorial; C8 on C7 equatorial; C12 on C13 equatorial	12.19

## C(=C/[C@H]1OCO[C@H]2CCCCC[C@@H]12)/c1ccc2c(n1)CCOCC2

conformer	shape	energy above the lowest (kJ/mol)
1	C1-C2-C3-O4 162°; C2-C1-C14-C15 -179°; C2 on C3 equatorial; C8 on C7 equatorial; C12 on C13 axial	0.00
2	C1-C2-C3-O4 156°; C2-C1-C14-C15 -174°; C2 on C3 equatorial; C8 on C7 equatorial; C12 on C13 axial	2.46
3	C1-C2-C3-O4 150°; C2-C1-C14-C15 -164°; C2 on C3 equatorial; C8 on C7 equatorial; C12 on C13 axial	2.90
4	C1-C2-C3-O4 -175°; C2-C1-C14-C15 -62°; C2 on C3 equatorial; C8 on C7 equatorial; C12 on C13 axial	14.90
5	C1-C2-C3-O4 178°; C2-C1-C14-C15 -46°; C2 on C3 equatorial; C8 on C7 equatorial; C12 on C13 axial	18.50

## C#Cc1cc(/C=N/O)ccc1B(O)O

conformer	shape	energy above the lowest (kJ/mol)
1	C4-C5-C6-N7 178°; C6-N7-O8-H18 180°; C10-C11-B12-O13 0°; C11-B12-O13-H21 180°; C11-B12-O14-H22 0°	0.00
2	C4-C5-C6-N7 -2°; C6-N7-O8-H18 179°; C10-C11-B12-O13 -1°; C11-B12-O13-H21 180°; C11-B12-O14-H22 1°	0.01
3	C4-C5-C6-N7 1°; C6-N7-O8-H18 0°; C10-C11-B12-O13 -179°; C11-B12-O13-H21 -1°; C11-B12-O14-H22 -180°	20.88
4	C4-C5-C6-N7 1°; C6-N7-O8-H18 0°; C10-C11-B12-O13 17°; C11-B12-O13-H21 6°; C11-B12-O14-H22 -5°	38.74

## C#Cc1cc(/C=N\O)ccc1B(O)O

conformer	shape	energy above the lowest (kJ/mol)
1	C4-C5-C6-N7 0°; C6-N7-O8-H18 -180°; C10-C11-B12-O13 179°; C11-B12-O13-H21 0°; C11-B12-O14-H22 180°	0.00
2	C4-C5-C6-N7 -179°; C6-N7-O8-H18 -180°; C10-C11-B12-O13 180°; C11-B12-O13-H21 0°; C11-B12-O14-H22 180°	0.37
3	C4-C5-C6-N7 179°; C6-N7-O8-H18 180°; C10-C11-B12-O13 -5°; C11-B12-O13-H21 179°; C11-B12-O14-H22 180°	30.72

## CN(c1c[nH]cn1)[C@H]1C[C@H](/C=N/O)[C@H]2COC[C@@H]21

conformer	shape	energy above the lowest (kJ/mol)
1	C1-N2-C3-C4 -118°; C1-N2-C8-C9 68°; C9-C10-C11-N12 121°; C11-N12-O13-H30 180°	0.00
2	C1-N2-C3-C4 -10°; C1-N2-C8-C9 155°; C9-C10-C11-N12 -121°; C11-N12-O13-H30 180°	0.68
3	C1-N2-C3-C4 10°; C1-N2-C8-C9 -67°; C9-C10-C11-N12 -121°; C11-N12-O13-H30 -179°	1.64
4	C1-N2-C3-C4 -11°; C1-N2-C8-C9 -67°; C9-C10-C11-N12 123°; C11-N12-O13-H30 -180°	1.84